# Calculated bond strengths (gas phase, 298.15 K, ±0.02 eV)

## C=Cc1ccnc(COC)n1

bond: radicals formed; bond dissociation enthalpy (eV)
- C-H: C=Cc1[c]cnc(COC)n1 + [H]; 4.952
- C-C: [CH]=C + COCc1n[c]ccn1; 4.868
- C-H: [CH]=Cc1ccnc(COC)n1 + [H]; 4.842
- C-H: C=[C]c1ccnc(COC)n1 + [H]; 4.821
- C-H: C=Cc1c[c]nc(COC)n1 + [H]; 4.623
- C-H: [CH2]OCc1nccc(C=C)n1 + [H]; 4.167
- C-C: C=Cc1ccn[c]n1 + [CH2]OC; 4.137
- C-O: C=Cc1ccnc(C[O])n1 + [CH3]; 3.614
- C-H: C=Cc1ccnc([CH]OC)n1 + [H]; 3.600
- C-O: [CH2]c1nccc(C=C)n1 + C[O]; 3.174

## C=Cc1ccnc(Cl)n1

- C-H: C=Cc1[c]cnc(Cl)n1 + [H]; 4.997
- C-C: [CH]=C + Clc1n[c]ccn1; 4.927
- C-H: [CH]=Cc1ccnc(Cl)n1 + [H]; 4.848
- C-H: C=Cc1c[c]nc(Cl)n1 + [H]; 4.669
- C-H: C=[C]c1ccnc(Cl)n1 + [H]; 4.643
- C-Cl: C=Cc1ccn[c]n1 + [Cl]; 4.050

## C=Cc1ccnc(F)n1

- C-F: C=Cc1ccn[c]n1 + [F]; 5.613
- C-H: C=Cc1[c]cnc(F)n1 + [H]; 5.027
- C-C: [CH]=C + Fc1n[c]ccn1; 4.949
- C-H: [CH]=Cc1ccnc(F)n1 + [H]; 4.890
- C-H: C=Cc1c[c]nc(F)n1 + [H]; 4.691
- C-H: C=[C]c1ccnc(F)n1 + [H]; 4.646